Deprotonation enthalpy by substituent, computed (isolated molecules, 298.15 K, ±2 kJ/mol)

{"substituent": "acetamido", "molecule": "CC(=O)CC(N)CNC(C)=O", "product": "CC(=O)[CH-]C(N)CNC(C)=O", "deprotonation_enthalpy_kj_per_mol": 1455}
{"substituent": "hydroxymethyl", "molecule": "CC(=O)CC(N)CCO", "product": "CC(=O)[CH-]C(N)CCO", "deprotonation_enthalpy_kj_per_mol": 1469}
{"substituent": "cyano", "molecule": "CC(=O)CC(N)CC#N", "product": "CC(=O)[CH-]C(N)CC#N", "deprotonation_enthalpy_kj_per_mol": 1473}
{"substituent": "chloro", "molecule": "CC(=O)CC(N)CCl", "product": "CC(=O)[CH-]C(N)CCl", "deprotonation_enthalpy_kj_per_mol": 1491}
{"substituent": "methoxycarbonyl", "molecule": "COC(=O)CC(N)CC(C)=O", "product": "COC(=O)CC(N)[CH-]C(C)=O", "deprotonation_enthalpy_kj_per_mol": 1500}